Computed bond dissociation enthalpies (gas phase, 298.15 K, machine-learned potential, ±0.02 eV)

CC(=O)C(Br)CCC1CC1:

bond: radicals formed | bond dissociation enthalpy (eV)
C-H: CC(=O)C(Br)CCC1[CH]C1 + hydrogen atom, [H] | 4.707
C-H: CC(=O)C(Br)CC[C]1CC1 + hydrogen atom, [H] | 4.601
C-C: [CH2]CC(Br)C(C)=O + [CH]1CC1 | 4.282
C-H: CC(=O)C(Br)C[CH]C1CC1 + hydrogen atom, [H] | 4.185
C-H: [CH2]C(=O)C(Br)CCC1CC1 + hydrogen atom, [H] | 4.170
C-H: CC(=O)C(Br)[CH]CC1CC1 + hydrogen atom, [H] | 4.133
C-H: CC(=O)[C](Br)CCC1CC1 + hydrogen atom, [H] | 3.798
C-C: [CH2]C(Br)C(C)=O + [CH2]C1CC1 | 3.707
C-C: methyl radical, [CH3] + O=[C]C(Br)CCC1CC1 | 3.685
C-C: CC(=O)[CH]Br + [CH2]CC1CC1 | 3.570
C-C: acetyl radical, C[C]=O + Br[CH]CCC1CC1 | 3.513
C-Br: CC(=O)[CH]CCC1CC1 + bromine atom, [Br] | 2.679

CC(=O)C(Br)CCc1ccc(C(F)(F)F)cc1:

C-F: CC(=O)C(Br)CCc1ccc([C](F)F)cc1 + fluorine atom, [F] | 5.180
C-H: CC(=O)C(Br)CCc1c[c]c(C(F)(F)F)cc1 + hydrogen atom, [H] | 4.945
C-H: CC(=O)C(Br)CCc1[c]cc(C(F)(F)F)cc1 + hydrogen atom, [H] | 4.908
C-C: CC(=O)C(Br)CCc1cc[c]cc1 + F[C](F)F | 4.808
C-C: [CH2]CC(Br)C(C)=O + FC(F)(F)c1cc[c]cc1 | 4.525
C-H: [CH2]C(=O)C(Br)CCc1ccc(C(F)(F)F)cc1 + hydrogen atom, [H] | 4.186
C-H: CC(=O)C(Br)[CH]Cc1ccc(C(F)(F)F)cc1 + hydrogen atom, [H] | 4.168
C-H: CC(=O)C(Br)C[CH]c1ccc(C(F)(F)F)cc1 + hydrogen atom, [H] | 3.851
C-H: CC(=O)[C](Br)CCc1ccc(C(F)(F)F)cc1 + hydrogen atom, [H] | 3.840
C-C: methyl radical, [CH3] + O=[C]C(Br)CCc1ccc(C(F)(F)F)cc1 | 3.717
C-C: CC(=O)[CH]Br + [CH2]Cc1ccc(C(F)(F)F)cc1 | 3.610
C-C: acetyl radical, C[C]=O + FC(F)(F)c1ccc(CC[CH]Br)cc1 | 3.525
C-C: [CH2]C(Br)C(C)=O + [CH2]c1ccc(C(F)(F)F)cc1 | 3.338
C-Br: CC(=O)[CH]CCc1ccc(C(F)(F)F)cc1 + bromine atom, [Br] | 2.704